# Vibrations (computed, gas phase, harmonic)

## NC[C@@H]1C[C@H]([N+](=O)[O-])CO1, C5H10N2O3

Harmonic vibrations (cm^-1): 51, 66, 115, 183, 246, 292, 309, 349, 361, 460, 576, 595, 691, 712, 793, 837, 849, 876, 912, 935, 982, 1004, 1036, 1070, 1114, 1118, 1151, 1188, 1226, 1256, 1276, 1314, 1329, 1349, 1363, 1391, 1409, 1413, 1431, 1485, 1502, 1506, 1615, 1655, 3001, 3003, 3021, 3077, 3090, 3134, 3153, 3155, 3515, 3607
Zero-point energy: 104.6 kcal/mol
Entropy at 298.15 K (vibrations below 60 cm^-1 counted as 60): 399.0 J/(mol K)
Rotational constants (GHz): 1.962, 1.219, 1.044

## NC[C@@H]1CO[C@H](C(F)(F)F)C1, C6H10F3NO

Harmonic vibrations (cm^-1): 33, 72, 108, 142, 203, 222, 249, 256, 311, 404, 423, 461, 528, 585, 602, 682, 716, 822, 837, 892, 937, 950, 969, 1022, 1042, 1075, 1115, 1125, 1157, 1177, 1195, 1220, 1229, 1279, 1291, 1318, 1319, 1334, 1358, 1363, 1410, 1431, 1439, 1504, 1517, 1530, 1661, 2985, 3018, 3033, 3062, 3067, 3075, 3133, 3151, 3503, 3589
Zero-point energy: 106.0 kcal/mol
Entropy at 298.15 K (vibrations below 60 cm^-1 counted as 60): 424.7 J/(mol K)
Rotational constants (GHz): 2.531, 0.595, 0.561